## Conformers, computed (isolated molecules, atoms numbered as in the SMILES, hydrogens last, machine-learned potential, ±0.004 eV)

### OCC[C@H](Cl)Br

conformer: shape | energy above the lowest (eV)
1: H7-O1-C2-C3 175°; O1-C2-C3-C4 -59°; C2-C3-C4-Cl5 -64° | 0.000
2: H7-O1-C2-C3 72°; O1-C2-C3-C4 59°; C2-C3-C4-Cl5 -170° | 0.032
3: H7-O1-C2-C3 -61°; O1-C2-C3-C4 85°; C2-C3-C4-Cl5 -61° | 0.067
4: H7-O1-C2-C3 65°; O1-C2-C3-C4 -85°; C2-C3-C4-Cl5 58° | 0.068
5: H7-O1-C2-C3 -176°; O1-C2-C3-C4 -173°; C2-C3-C4-Cl5 -63° | 0.080

### [SiH3][C@H]1N[C@H]1c1ccc(Cl)cc1

1: N3-C4-C5-C6 170° | 0.000
2: N3-C4-C5-C6 -37° | 0.057

### C=Cc1cccc(CCC(F)(F)F)c1

1: C1-C2-C3-C4 -174°; C6-C7-C8-C9 -86°; C7-C8-C9-C10 180°; C8-C9-C10-F11 -60° | 0.000
2: C1-C2-C3-C4 180°; C6-C7-C8-C9 94°; C7-C8-C9-C10 177°; C8-C9-C10-F11 60° | 0.001
3: C1-C2-C3-C4 -7°; C6-C7-C8-C9 84°; C7-C8-C9-C10 180°; C8-C9-C10-F11 -60° | 0.002
4: C1-C2-C3-C4 6°; C6-C7-C8-C9 83°; C7-C8-C9-C10 -179°; C8-C9-C10-F11 60° | 0.002

### O=C(Nc1cccnc1)N[C@H]1Cc2cncnc21

1: O1-C2-N3-C4 0°; C2-N3-C4-C5 12°; O1-C2-N10-C11 -149°; C2-N10-C11-C12 -179°; hydrogen bond N3-H···N17 2.07 Å | 0.000
2: O1-C2-N3-C4 -2°; C2-N3-C4-C5 12°; O1-C2-N10-C11 -10°; C2-N10-C11-C12 79° | 0.048
3: O1-C2-N3-C4 0°; C2-N3-C4-C5 -170°; O1-C2-N10-C11 -148°; C2-N10-C11-C12 -179°; hydrogen bond N3-H···N17 2.07 Å | 0.052